# Isomers, computed (isolated molecules, 298.15 K)

## C14H21NSSi (±1.1 kJ/mol)

isomer: ΔH relative to the lowest isomer listed (kJ/mol)
C=C[C@H](S/C=C/[Si](C)(C)C)c1ccc(N)cc1: 0.0
C=C[C@H](S/C=C\[Si](C)(C)C)c1ccc(N)cc1: 5.3

## C14H23F2N3OS (±1.3 kJ/mol)

N[C@H]1S[C@H](NC(=O)[C@H]2CCC[C@H]3NCC[C@H]32)[C@H](F)C[C@H]1F: 0.0
N[C@H]1S[C@H](NC(=O)[C@H]2CCC[C@@H]3NCC[C@@H]32)[C@H](F)C[C@@H]1F: 21.0
N[C@H]1S[C@H](NC(=O)[C@H]2CCC[C@@H]3NCC[C@@H]32)[C@@H](F)C[C@@H]1F: 11.2
N[C@H]1S[C@H](NC(=O)[C@H]2CCC[C@@H]3NCC[C@H]32)[C@H](F)C[C@@H]1F: 22.7

## C6H12O2S (±0.8 kJ/mol)

CC[C@H](CC=O)[S@@](C)=O: 2.3
CC[C@H](CC=O)[S@](C)=O: 0.0

## C10H14O (±2 kJ/mol)

C=CC/C=C/[C@H](C=O)C1CC1: 236.9
CCc1ccc(CCO)cc1: 0.0
C=CC1=CCC[C@H]1CC(C)=O: 81.8
C#CC/C=C/[C@H](CC)OC=C: 314.2

## C12H6ClF3N6O (±1.4 kJ/mol)

FC(F)(F)Oc1nc(Cl)nn1/C=N/c1ccc2nnccc2c1: 0.0
FC(F)(F)Oc1nc(Cl)nn1/C=N\c1ccc2nnccc2c1: 12.7

## C20H39NO2Si (±1.4 kJ/mol)

C[C@H]([C@@H]1CC[C@@H](C)[C@@]2([Si](C)(C)C)CCOCCC[C@H]12)N1CCCO1: 57.3
C[C@H]([C@@H]1CC[C@@H](C)[C@]2([Si](C)(C)C)CCOCCC[C@H]12)N1CCCO1: 9.9
C[C@H]([C@H]1CC[C@@H](C)[C@@]2([Si](C)(C)C)CCOCCC[C@@H]12)N1CCCO1: 43.4
C[C@H]1CC[C@H]([C@@H](C)N2CCCO2)[C@@H]2CCCOCC[C@]12[Si](C)(C)C: 0.0

## C6H11NS (±0.8 kJ/mol)

C1C[C@H]2CCS[C@@H]2N1: 51.6
C1C[C@H]2CCS[C@H]2N1: 0.0

## C12H18N4O2 (±1.2 kJ/mol)

O=C[C@H]1COC[C@@H](CN[C@@H]2Cc3cn[nH]c3N2)C1: 8.2
O=C[C@H]1COC[C@H](CN[C@H]2Cc3cn[nH]c3N2)C1: 4.4
O=C[C@H]1COC[C@@H](CN[C@H]2Cc3cn[nH]c3N2)C1: 0.0
O=C[C@H]1COC[C@H](CN[C@@H]2Cc3cn[nH]c3N2)C1: 2.5